Calculated enthalpies of isomers (isolated molecules, 298.15 K)

C14H15FO3 (±0.3 kcal/mol)

isomer	relative enthalpy (kcal/mol)
C=C[C@H](OC/C=C/c1ccc(F)cc1)OC(C)=O	0.0
C=C[C@H](OC/C=C\c1ccc(F)cc1)OC(C)=O	1.1

C4H6N2 (±0.3 kcal/mol)

isomer	relative enthalpy (kcal/mol)
CC(=N)CC#N	0.0
N#CCCC=N	2.8
N#CC/C=C\N	4.9
N#C/C=C/CN	9.2
C/N=C/CC#N	9.2
C=NCCC#N	11.1
C=CC(C)=[N+]=[N-]	36.2
C/C=C/C=[N+]=[N-]	36.9

C9H13F3O2 (±0.2 kcal/mol)

isomer	relative enthalpy (kcal/mol)
CC[C@H]1C[C@H]2C[C@H]2[C@H](OC(F)(F)F)O1	0.0
CC[C@H]1C[C@H]2C[C@H]2[C@@H](OC(F)(F)F)O1	1.8

C7H13NO (±0.19 kcal/mol)

isomer	relative enthalpy (kcal/mol)
CO[C@H]1CN[C@H]2CC[C@H]21	0.0
CO[C@H]1CN[C@@H]2CC[C@@H]21	1.2
CO[C@H]1CN[C@H]2CC[C@@H]21	22.9

C5H9BrO3S (±0.2 kcal/mol)

isomer	relative enthalpy (kcal/mol)
CS(=O)(=O)[C@H]1C[C@H](Br)CO1	0.0
CS(=O)(=O)[C@H]1C[C@@H](Br)CO1	1.1

C11H14N2 (±0.6 kcal/mol)

isomer	relative enthalpy (kcal/mol)
CCc1cc2cccc(CN)c2[nH]1	0.0
CC(C)c1c[nH]c2cc(N)ccc12	0.1
CC[C@H](CN)c1ccc(C#N)cc1	11.8
N=C(CC1CCC1)c1ccncc1	36.7
C#CCc1ccnc(C(C)(C)C)n1	43.2

C7H12BrNO (±0.2 kcal/mol)

isomer	relative enthalpy (kcal/mol)
NC(=O)[C@@H]1CC[C@@H](Br)CC1	0.0
NC(=O)[C@@H]1CC[C@H](Br)CC1	0.9

C14H13NO2S2 (±0.3 kcal/mol)

isomer	relative enthalpy (kcal/mol)
O=C(O[C@H]1C[C@H](S)c2cscc2N1)c1ccccc1	0.0
O=C(O[C@H]1C[C@@H](S)c2cscc2N1)c1ccccc1	1.3